Electron affinities of radicals, calculated (gas phase, 298.15 K, from a machine-learned potential, ±0.5 kcal/mol)

radical: anion, electron affinity (kcal/mol)
- CC(C)c1nc(C([NH])=O)cc(S(C)(=O)=O)n1: CC(C)c1nc(C([NH-])=O)cc(S(C)(=O)=O)n1, 83.0
- [CH2]S(=O)(=O)c1cc(C(N)=O)nc(C(C)C)n1: [CH2-]S(=O)(=O)c1cc(C(N)=O)nc(C(C)C)n1, 64.4
- O=C[C]1CC(S)C(=O)O1: O=C[C-]1CC(S)C(=O)O1, 49.2
- O=CC1C[C](S)C(=O)O1: O=CC1C[C-](S)C(=O)O1, 49.6
- O=CC1CC([S])C(=O)O1: O=CC1CC([S-])C(=O)O1, 71.5
- [C]#CC1CCCC1OC: [C-]#CC1CCCC1OC, 69.8